Conformers, computed (isolated molecules, atoms numbered as in the SMILES, hydrogens last, ±0.1 kcal/mol):

**Clc1ccc([C@H]2O[C@@H]2C2CCC2)cc1**

conformer: shape | relative energy (kcal/mol)
1: C4-C5-C6-O7 163°; O7-C8-C9-C10 -40° | 0.00
2: C4-C5-C6-O7 163°; O7-C8-C9-C10 -170° | 0.82
3: C4-C5-C6-O7 163°; O7-C8-C9-C10 72° | 1.12
4: C4-C5-C6-O7 165°; O7-C8-C9-C10 -177° | 1.41
5: C4-C5-C6-O7 164°; O7-C8-C9-C10 -53° | 1.43

**CCCOC(=O)Cc1ccc(C)cc1**

1: C1-C2-C3-O4 -57°; C2-C3-O4-C5 -78°; C3-O4-C5-O6 -7°; O4-C5-C7-C8 -76°; C5-C7-C8-C9 -75° | 0.00
2: C1-C2-C3-O4 -57°; C2-C3-O4-C5 -78°; C3-O4-C5-O6 -6°; O4-C5-C7-C8 -77°; C5-C7-C8-C9 -78° | 0.01
3: C1-C2-C3-O4 65°; C2-C3-O4-C5 -169°; C3-O4-C5-O6 -3°; O4-C5-C7-C8 -76°; C5-C7-C8-C9 -82° | 0.44
4: C1-C2-C3-O4 -62°; C2-C3-O4-C5 -178°; C3-O4-C5-O6 -2°; O4-C5-C7-C8 -81°; C5-C7-C8-C9 -80° | 0.74

**O=[N+]([O-])c1c(OC(F)(F)F)cccc1OC(F)(F)F**

1: O1-N2-C4-C5 -89°; C4-C5-O6-C7 179°; C5-O6-C7-F8 -180°; C13-C14-O15-C16 0°; C14-O15-C16-F17 -61° | 0.00
2: O1-N2-C4-C5 -71°; C4-C5-O6-C7 119°; C5-O6-C7-F8 -169°; C13-C14-O15-C16 77°; C14-O15-C16-F17 -65° | 0.01
3: O1-N2-C4-C5 -102°; C4-C5-O6-C7 -118°; C5-O6-C7-F8 -70°; C13-C14-O15-C16 -9°; C14-O15-C16-F17 -176° | 0.01
4: O1-N2-C4-C5 -100°; C4-C5-O6-C7 -162°; C5-O6-C7-F8 171°; C13-C14-O15-C16 -1°; C14-O15-C16-F17 -179° | 0.06
5: O1-N2-C4-C5 101°; C4-C5-O6-C7 -114°; C5-O6-C7-F8 -69°; C13-C14-O15-C16 -42°; C14-O15-C16-F17 -46° | 0.21

**CS[C@H]1C=CCC[C@H]1CCO**

1: C1-S2-C3-C4 63°; C7-C8-C9-C10 -174°; C8-C9-C10-O11 -67°; C9-C10-O11-H27 -29° | 0.00
2: C1-S2-C3-C4 -55°; C7-C8-C9-C10 -177°; C8-C9-C10-O11 56°; C9-C10-O11-H27 179° | 0.17
3: C1-S2-C3-C4 -56°; C7-C8-C9-C10 -175°; C8-C9-C10-O11 177°; C9-C10-O11-H27 66° | 0.84
4: C1-S2-C3-C4 144°; C7-C8-C9-C10 -168°; C8-C9-C10-O11 -173°; C9-C10-O11-H27 -56° | 0.92
5: C1-S2-C3-C4 -56°; C7-C8-C9-C10 -175°; C8-C9-C10-O11 63°; C9-C10-O11-H27 -68° | 1.18

**CC(C)(C)[C@H](CC=O)CC(=O)O**

1: C1-C2-C5-C6 -67°; C2-C5-C6-C7 147°; C5-C6-C7-O8 -15°; C2-C5-C9-C10 -179°; C5-C9-C10-O11 -86° | 0.00
2: C1-C2-C5-C6 53°; C2-C5-C6-C7 161°; C5-C6-C7-O8 -5°; C2-C5-C9-C10 67°; C5-C9-C10-O11 63° | 0.12
3: C1-C2-C5-C6 71°; C2-C5-C6-C7 87°; C5-C6-C7-O8 -137°; C2-C5-C9-C10 -162°; C5-C9-C10-O11 7° | 0.18
4: C1-C2-C5-C6 51°; C2-C5-C6-C7 163°; C5-C6-C7-O8 1°; C2-C5-C9-C10 -86°; C5-C9-C10-O11 -20° | 0.51
5: C1-C2-C5-C6 79°; C2-C5-C6-C7 -65°; C5-C6-C7-O8 -80°; C2-C5-C9-C10 -160°; C5-C9-C10-O11 10° | 1.46